Bond lengths and angles, computed (gas phase, atoms numbered as in the SMILES, hydrogens last)

CC(=O)c1cccc2cc(-c3ccccc3)[nH]c12:

bond	length (Å)
C1-C2	1.507
C2=O3	1.224
C2-C4	1.475
C4:C5	1.394
C5:C6	1.400
C6:C7	1.387
C7:C8	1.399
C8:C9	1.429
C9:C10	1.375
C10-C11	1.461
C11:C12	1.398
C12:C13	1.389
C13:C14	1.390
C14:C15	1.392
C15:C16	1.387
C10:N17	1.380
N17:C18	1.361
C18:C4	1.403
C18:C8	1.415
C16:C11	1.398
C1-H19	1.089
C1-H20	1.090
C1-H21	1.085
C5-H22	1.081
C6-H23	1.080
C7-H24	1.081
C9-H25	1.076
C12-H26	1.082
C13-H27	1.081
C14-H28	1.080
C15-H29	1.081
C16-H30	1.081
N17-H31	1.006

angle	value (degrees)
C1-C2-O3	120.4
C1-C2-C4	119.1
O3-C2-C4	120.5
C2-C4-C5	123.4
C2-C4-C18	120.0
C5-C4-C18	116.6
C4-C5-C6	121.6
C5-C6-C7	121.1
C6-C7-C8	119.1
C7-C8-C9	134.5
C7-C8-C18	118.9
C9-C8-C18	106.6
C8-C9-C10	107.2
C9-C10-C11	130.0

CC(=O)c1cccc2cc(Br)[nH]c12:

bond	length (Å)
C1-C2	1.506
C2=O3	1.223
C2-C4	1.476
C4:C5	1.393
C5:C6	1.400
C6:C7	1.387
C7:C8	1.398
C8:C9	1.434
C9:C10	1.364
C10-Br11	1.859
C10:N12	1.372
N12:C13	1.366
C13:C4	1.403
C13:C8	1.414
C1-H14	1.089
C1-H15	1.085
C1-H16	1.090
C5-H17	1.081
C6-H18	1.080
C7-H19	1.081
C9-H20	1.075
N12-H21	1.007

angle	value (degrees)
C1-C2-O3	120.6
C1-C2-C4	119.0
O3-C2-C4	120.4
C2-C4-C5	123.4
C2-C4-C13	120.0
C5-C4-C13	116.6
C4-C5-C6	121.6
C5-C6-C7	121.1
C6-C7-C8	119.1
C7-C8-C9	134.0
C7-C8-C13	118.9
C9-C8-C13	107.1
C8-C9-C10	105.7
C9-C10-Br11	129.3